**Conformers of CS(=O)(=O)CC(=N)C(F)(F)F (calculated, gas phase, atoms numbered as in the SMILES, hydrogens last, from a machine-learned potential, ±0.4 kJ/mol)**

conformer  shape                                                                                energy above the lowest (kJ/mol)
1          C1-S2-C5-C6 61°; S2-C5-C6-N7 50°; C5-C6-C8-F9 -179°; hydrogen bond N7-H···O3 2.22 Å  0.0
2          C1-S2-C5-C6 -68°; S2-C5-C6-N7 93°; C5-C6-C8-F9 -137°                                 5.6
3          C1-S2-C5-C6 -88°; S2-C5-C6-N7 -105°; C5-C6-C8-F9 41°                                 11.0
4          C1-S2-C5-C6 -162°; S2-C5-C6-N7 108°; C5-C6-C8-F9 77°                                 13.5